## Geometry, calculated (isolated molecules, Å, at the energy minimum)

### O=C(O)CN1C=CC=CC1, C7H9NO2

Rotational constants (GHz): 3.384, 0.805, 0.760

19
O=C(O)CN1C=CC=CC1 C7H9NO2
C 0.461 1.564 0.093
C -0.880 -2.285 1.031
H -1.983 0.824 0.182
H 1.057 -0.996 -0.844
H 1.160 -2.817 1.231
O 0.102 1.012 -2.241
H -2.878 -1.437 0.590
O 1.148 2.927 -1.711
C 0.535 1.763 -1.412
C 0.939 -0.830 0.238
H -1.254 -3.201 1.467
H 1.450 1.764 0.508
C 0.439 -2.079 0.911
H -0.204 2.334 0.488
N 0.013 0.267 0.494
C -1.817 -1.254 0.624
H 1.914 -0.542 0.635
H 1.136 3.004 -2.673
C -1.337 -0.017 0.390

### NBCc1ccc(N)cc1, C7H11BN2

Rotational constants (GHz): 3.068, 0.750, 0.734

21
NBCc1ccc(N)cc1 C7H11BN2
H -0.632 -2.095 -0.532
C 1.934 0.646 0.894
H 3.888 1.183 0.878
H 3.244 1.023 2.394
H -1.759 -3.208 -1.119
H 0.354 0.659 -2.106
H 0.937 0.429 2.783
B -2.430 -1.204 -1.161
C -0.658 0.451 -0.227
C 0.472 0.608 -1.031
C -0.456 0.387 1.152
H -2.783 0.702 -0.151
H -1.309 0.262 1.806
C 1.747 0.704 -0.486
C -2.027 0.288 -0.825
H 2.604 0.825 -1.137
N 3.222 0.686 1.446
H -3.501 -1.460 -1.626
C 0.813 0.483 1.709
N -1.547 -2.248 -0.922
H -2.112 0.879 -1.742

### O=C(Nc1cncnc1)Nc1cccnn1, C9H8N6O

Rotational constants (GHz): 1.388, 0.267, 0.224

24
O=C(Nc1cncnc1)Nc1cccnn1 C9H8N6O
C -1.207 0.487 -0.710
C 2.118 2.348 2.641
H 2.946 2.456 3.325
C -1.482 -2.181 -2.078
C 1.225 3.402 2.393
O -2.181 0.528 -1.434
N 2.014 1.166 2.064
C 0.138 1.899 0.926
N 1.017 0.943 1.202
C 0.454 -2.786 -0.848
H -1.535 2.374 -0.148
C 0.205 3.179 1.514
N -1.500 -3.403 -2.619
N -0.379 -0.570 -0.536
H -0.565 -5.233 -2.689
H -0.523 3.938 1.266
H -2.254 -1.489 -2.374
H 1.247 -2.564 -0.142
H 0.388 -0.423 0.121
N 0.442 -4.001 -1.382
C -0.543 -4.246 -2.247
C -0.497 -1.814 -1.161
N -0.879 1.634 0.032
H 1.350 4.355 2.885

### O=C(O)[C@H](c1cnc(Cl)[nH]1)c1ncco1, C8H6ClN3O3

Rotational constants (GHz): 1.028, 0.329, 0.265

21
O=C(O)[C@H](c1cnc(Cl)[nH]1)c1ncco1 C8H6ClN3O3
C 0.148 0.746 0.926
O 0.937 -1.928 -0.295
N -0.308 -1.123 -1.936
H -1.256 1.809 2.108
C -0.761 -0.325 0.391
C -2.097 0.320 -0.028
O -2.456 0.300 -1.297
C 0.615 -2.015 -2.471
H -1.022 -1.007 1.205
H 2.177 0.503 0.109
C 1.369 -2.497 -1.464
H -1.778 -0.168 -1.836
C 0.770 2.472 2.110
C 1.472 1.024 0.732
H 2.183 -3.192 -1.391
Cl 0.624 3.784 3.184
N -0.295 1.683 1.830
N 1.855 2.116 1.485
H 0.658 -2.232 -3.521
O -2.769 0.845 0.825
C -0.068 -1.115 -0.666

### COS(=O)(=O)c1cccc(C2CCC2)c1, C11H14O3S

Rotational constants (GHz): 0.929, 0.339, 0.294

29
COS(=O)(=O)c1cccc(C2CCC2)c1 C11H14O3S
C -2.337 0.479 1.252
C -2.599 1.338 -0.696
H -1.561 2.463 0.843
C 0.270 -0.089 -0.470
H 0.668 3.070 0.653
O 3.085 -1.795 -2.355
C 2.252 1.826 -0.084
C -1.506 1.469 0.397
C 2.598 0.590 -0.607
H -2.025 -0.549 1.065
C 1.593 -0.357 -0.790
H -2.374 0.651 2.325
C -3.570 0.847 0.399
H 2.419 -3.571 1.594
H -4.120 1.677 0.839
H -4.266 0.053 0.142
H 3.012 2.580 0.064
C 0.926 2.100 0.247
S 2.023 -1.937 -1.427
C -0.082 1.157 0.059
C 1.791 -3.065 0.871
O 2.683 -2.642 -0.175
O 0.822 -2.628 -1.763
H 1.315 -2.199 1.331
H 1.042 -3.741 0.470
H -0.476 -0.851 -0.650
H -2.350 0.536 -1.390
H 3.616 0.357 -0.883
H -2.854 2.232 -1.259

### CO[C@](O)(Cc1ccc(C)cc1)C1CC1, C13H18O2

Rotational constants (GHz): 1.442, 0.314, 0.288

33
CO[C@](O)(Cc1ccc(C)cc1)C1CC1 C13H18O2
C 1.212 4.629 1.681
H -2.153 -1.950 1.461
C 0.963 3.361 0.916
C 1.720 1.226 0.060
H 2.050 4.516 2.366
C -2.627 -1.644 0.530
C -0.519 -2.659 -1.178
C -0.503 -3.961 -0.431
H -0.377 -0.102 -2.186
C 0.702 -3.531 -1.218
H -0.427 -3.908 0.644
C -0.497 1.976 -0.438
H -1.108 -4.765 -0.820
H -1.120 -2.618 -2.076
H -3.507 -1.046 0.750
H 2.912 2.541 1.264
H 1.186 -0.713 -1.635
C -0.264 3.135 0.288
H 2.505 0.485 -0.031
C 0.494 1.001 -0.564
C 0.241 -0.281 -1.306
H 0.382 -0.674 1.137
O -1.768 -0.815 -0.234
H 1.556 -3.194 -0.650
C -0.473 -1.336 -0.452
H -1.048 3.877 0.374
H -2.925 -2.532 -0.029
H 0.335 4.917 2.259
H 0.923 -4.046 -2.139
H 1.444 5.453 1.004
C 1.951 2.389 0.791
H -1.459 1.813 -0.903
O 0.197 -1.544 0.766